## Proton affinities of O=C(O)C(Cc1ccc(F)cc1)[N+](=O)[O-], computed (gas phase, 298.15 K, ±3 kJ/mol)

ion formed: atom; proton affinity (kJ/mol)
O=[N+]([O-])C(Cc1ccc(F)cc1)C(O)=[OH+]: O; 802.1